**Vibrations of NCC/C=N/CF, C4H9FN2, computed (gas phase, harmonic)**

Frequencies (harmonic, cm-1): 67, 128, 178, 224, 246, 268, 306, 398, 564, 689, 807, 878, 884, 947, 982, 1041, 1081, 1099, 1117, 1137, 1199, 1243, 1295, 1355, 1395, 1397, 1425, 1439, 1458, 1508, 1508, 1656, 1735, 3003, 3028, 3070, 3071, 3084, 3093, 3125, 3507, 3593
Zero-point energy: 3.734 eV
Entropy at 298.15 K (vibrations below 60 cm^-1 counted as 60): 364.7 J/(mol K)
Rotational constants (GHz): 6.317, 1.259, 1.119